## Reaction enthalpies from bond strengths (computed, isolated molecules, 298.15 K, bond dissociation enthalpies in kJ/mol, from a machine-learned potential, ±1.9 kJ/mol)

COC(=S)CP(C)C + [H][H] → C + CP(C)CC(O)=S: ΔH -93 kJ/mol
  broken: C-O in COC(=S)CP(C)C 264, H-H in [H][H] 435
  formed: C-H in C 438, O-H in CP(C)CC(O)=S 354